## Conformers (computed, isolated molecules, atoms numbered as in the SMILES, hydrogens last, ±0.1 kcal/mol)

### CC[C@@H]1C[C@@]2(C)O[C@]23[C@@H](O)[C@@H](/C=C\C(C)(C)C)CC[C@@H]13

conformer: shape, energy above the lowest (kcal/mol)
1: C1-C2-C3-C4 -63°; C8-C9-O10-H33 62°; C9-C11-C12-C13 -124°; C12-C13-C14-C15 -175°; O7 on C8 axial; C5 on C8 equatorial; O10 on C9 equatorial; C12 on C11 axial; C3 on C20 equatorial, 0.00
2: C1-C2-C3-C4 -62°; C8-C9-O10-H33 55°; C9-C11-C12-C13 -139°; C12-C13-C14-C15 7°; O7 on C8 axial; C5 on C8 equatorial; O10 on C9 equatorial; C12 on C11 axial; C3 on C20 equatorial, 1.00
3: C1-C2-C3-C4 -178°; C8-C9-O10-H33 63°; C9-C11-C12-C13 -98°; C12-C13-C14-C15 -8°; O7 on C8 axial; C5 on C8 equatorial; O10 on C9 equatorial; C12 on C11 axial; C3 on C20 equatorial, 1.20
4: C1-C2-C3-C4 65°; C8-C9-O10-H33 58°; C9-C11-C12-C13 -129°; C12-C13-C14-C15 121°; O7 on C8 axial; C5 on C8 equatorial; O10 on C9 equatorial; C12 on C11 axial; C3 on C20 equatorial, 2.18
5: C1-C2-C3-C4 65°; C8-C9-O10-H33 52°; C9-C11-C12-C13 -144°; C12-C13-C14-C15 8°; O7 on C8 axial; C5 on C8 equatorial; O10 on C9 equatorial; C12 on C11 axial; C3 on C20 equatorial, 2.28

### CC[C@@H]1C[C@@]2(F)CCCC[C@@H]2S1

1: C1-C2-C3-C4 -177°; C4 on C5 equatorial; F6 on C5 axial; S12 on C11 equatorial, 0.00
2: C1-C2-C3-C4 57°; C4 on C5 equatorial; F6 on C5 axial; S12 on C11 equatorial, 1.90
3: C1-C2-C3-C4 -177°, 5.25
4: C1-C2-C3-C4 57°, 7.36

### CC[C@@H]1C[C@@]2(F)CCCC[C@H]2S1

1: C1-C2-C3-C4 -178°; C4 on C5 equatorial; F6 on C5 axial; S12 on C11 axial, 0.00
2: C1-C2-C3-C4 -64°; C4 on C5 equatorial; F6 on C5 axial; S12 on C11 axial, 0.40
3: C1-C2-C3-C4 58°; C4 on C5 equatorial; F6 on C5 axial; S12 on C11 axial, 1.16
4: C1-C2-C3-C4 -174°, 3.87
5: C1-C2-C3-C4 -65°, 4.63

### CC[C@@H]1C[C@]2(F)CCCC[C@@H]2S1

1: C1-C2-C3-C4 -179°; C4 on C5 axial; F6 on C5 equatorial; S12 on C11 equatorial, 0.00
2: C1-C2-C3-C4 -64°; C4 on C5 axial; F6 on C5 equatorial; S12 on C11 equatorial, 0.41
3: C1-C2-C3-C4 56°; C4 on C5 axial; F6 on C5 equatorial; S12 on C11 equatorial, 1.01
4: C1-C2-C3-C4 -71°; C4 on C5 equatorial; F6 on C5 axial; S12 on C11 axial, 1.83
5: C1-C2-C3-C4 -180°, 2.80